Computed positions (Å), relaxed molecules. Atoms in the order of the SMILES, hydrogens last

24
C6H12N2O4
C 1.44 -1.78 2.95
O 1.01 -2.06 1.61
C 0.87 -0.99 0.82
O 1.10 0.14 1.21
C 0.38 -1.34 -0.55
C -1.14 -1.11 -0.67
C -1.64 0.30 -0.33
C -1.20 1.41 -1.27
N 0.22 1.67 -1.12
N 0.70 2.83 -1.67
O 1.79 3.21 -1.27
O 0.01 3.36 -2.53
H 2.42 -1.31 2.93
H 0.73 -1.11 3.43
H 1.48 -2.74 3.45
H 0.91 -0.71 -1.26
H 0.60 -2.38 -0.76
H -1.43 -1.35 -1.69
H -1.65 -1.82 -0.02
H -2.73 0.27 -0.36
H -1.37 0.56 0.70
H -1.77 2.32 -1.06
H -1.40 1.13 -2.31
H 0.67 1.48 -0.23

Bonds of each atom but hydrogen, with their lengths:
C1: O2 1.43, H13 1.09, H14 1.09, H15 1.08
O2: C1 1.43, C3 1.34
C3: O2 1.34, O4 1.22, C5 1.50
O4: C3 1.22
C5: C3 1.50, C6 1.54, H16 1.09, H17 1.08
C6: C5 1.54, C7 1.53, H18 1.09, H19 1.09
C7: C6 1.53, C8 1.52, H20 1.09, H21 1.10
C8: C7 1.52, N9 1.45, H22 1.09, H23 1.10
N9: C8 1.45, N10 1.37, H24 1.02
N10: N9 1.37, O11 1.22, O12 1.22
O11: N10 1.22
O12: N10 1.22

Double bonds: C3=O4, N10=O11

SMILES: COC(=O)CCCCN[N+](=O)[O-]

---

23
C9H12O2
C 0.22 -2.80 -1.99
C 0.03 -1.34 -1.69
O 0.08 -0.49 -2.57
C -0.23 -0.98 -0.28
C -0.49 0.27 0.11
C -0.58 1.44 -0.85
C 0.70 2.13 -1.22
O -1.68 1.85 -1.16
C -0.75 0.67 1.51
C 0.42 1.04 2.40
C -0.39 -0.19 2.68
H 1.07 -3.18 -1.43
H 0.39 -2.94 -3.06
H -0.66 -3.36 -1.68
H -0.25 -1.79 0.44
H 1.09 2.62 -0.33
H 1.44 1.40 -1.56
H 0.51 2.86 -1.99
H -1.63 1.30 1.62
H 0.30 1.89 3.05
H 1.40 0.90 1.98
H 0.08 -1.14 2.48
H -1.06 -0.18 3.52

Bonds of each atom but hydrogen, with their lengths:
C1: C2 1.50, H12 1.09, H13 1.09, H14 1.09
C2: C1 1.50, O3 1.22, C4 1.48
O3: C2 1.22
C4: C2 1.48, C5 1.33, H15 1.08
C5: C4 1.33, C6 1.52, C9 1.48
C6: C5 1.52, C7 1.50, O8 1.21
C7: C6 1.50, H16 1.09, H17 1.09, H18 1.08
O8: C6 1.21
C9: C5 1.48, C10 1.52, C11 1.50, H19 1.09
C10: C9 1.52, C11 1.50, H20 1.08, H21 1.08
C11: C9 1.50, C10 1.50, H22 1.08, H23 1.07

Double bonds: C2=O3, C4=C5, C6=O8

SMILES: CC(=O)/C=C(\C(C)=O)C1CC1

---

12
C5H4FNO
O -1.65 2.08 0.47
C -0.90 1.14 0.25
C -1.14 0.15 -0.80
C -0.28 -0.86 -1.03
N 0.89 -0.91 -0.33
F 1.52 -2.14 -0.34
C 1.14 -0.14 0.76
C 0.31 0.89 1.04
H -2.04 0.25 -1.40
H -0.41 -1.63 -1.78
H 2.03 -0.39 1.31
H 0.53 1.56 1.86

Bonds of each atom but hydrogen, with their lengths:
O1: C2 1.22
C2: O1 1.22, C3 1.46, C8 1.47
C3: C2 1.46, C4 1.35, H9 1.09
C4: C3 1.35, N5 1.36, H10 1.08
N5: C4 1.36, F6 1.38, C7 1.36
F6: N5 1.38
C7: N5 1.36, C8 1.35, H11 1.08
C8: C2 1.47, C7 1.35, H12 1.08

Double bond: O1=C2
Aromatic bonds: C2:C3, C2:C8, C3:C4, C4:N5, N5:C7, C7:C8

SMILES: O=c1ccn(F)cc1